Conformers, calculated (gas phase, atoms numbered as in the SMILES, hydrogens last, ±0.4 kJ/mol)

**c1cc(O[C@@]23CCCCC[C@@H]2CNCC3)co1**

| conformer | shape | energy above the lowest (kJ/mol) |
| --- | --- | --- |
| 1 | C2-C3-O4-C5 -97°; C3-O4-C5-C6 171°; O4 on C5 equatorial; C6 on C5 axial; C10 on C11 equatorial | 0.0 |
| 2 | C2-C3-O4-C5 84°; C3-O4-C5-C6 176°; O4 on C5 equatorial; C6 on C5 axial; C10 on C11 equatorial | 0.1 |
| 3 | C2-C3-O4-C5 -46°; C3-O4-C5-C6 -162°; O4 on C5 equatorial; C6 on C5 axial; C10 on C11 equatorial | 6.2 |
| 4 | C2-C3-O4-C5 77°; C3-O4-C5-C6 66°; O4 on C5 equatorial; C6 on C5 axial; C10 on C11 equatorial | 6.9 |

**c1cc(O[C@@H]2C[C@@H]3COCC[C@@H]3O2)ccn1**

| conformer | shape | energy above the lowest (kJ/mol) |
| --- | --- | --- |
| 1 | C2-C3-O4-C5 -13°; C3-O4-C5-C6 -170°; C6 on C7 axial; O13 on C12 equatorial | 0.0 |
| 2 | C2-C3-O4-C5 -4°; C3-O4-C5-C6 -176° | 11.2 |
| 3 | C2-C3-O4-C5 -8°; C3-O4-C5-C6 -175° | 11.2 |
| 4 | C2-C3-O4-C5 -174°; C3-O4-C5-C6 -79°; C6 on C7 axial; O13 on C12 equatorial | 11.5 |
| 5 | C2-C3-O4-C5 -180°; C3-O4-C5-C6 -80° | 21.5 |